**Bond lengths and angles (calculated, isolated molecules, atoms numbered as in the SMILES, hydrogens last)**

CC[C@]1(C(F)(F)F)O[C@@](F)(S(N)(=O)=O)O[C@@]1(N(C)C)S(C)(=O)=O:

bond: length (Å)
C1-C2: 1.521
C2-C3: 1.535
C3-C4: 1.540
C4-F5: 1.334
C4-F6: 1.327
C4-F7: 1.332
C3-O8: 1.431
O8-C9: 1.366
C9-F10: 1.353
C9-S11: 1.846
S11-N12: 1.604
S11=O13: 1.420
S11=O14: 1.420
C9-O15: 1.382
O15-C16: 1.404
C16-N17: 1.419
N17-C18: 1.451
N17-C19: 1.450
C16-S20: 1.908
S20-C21: 1.768
S20=O22: 1.438
S20=O23: 1.433
C16-C3: 1.593
C1-H24: 1.086
C1-H25: 1.086
C1-H26: 1.089
C2-H27: 1.087
C2-H28: 1.089
N12-H29: 1.016
N12-H30: 1.009
C18-H31: 1.095
C18-H32: 1.091
C18-H33: 1.086
C19-H34: 1.091
C19-H35: 1.095
C19-H36: 1.084
C21-H37: 1.087
C21-H38: 1.088
C21-H39: 1.084

angle: value (degrees)
C1-C2-C3: 116.5
C2-C3-C4: 107.3
C2-C3-O8: 111.0
C2-C3-C16: 113.8
C4-C3-O8: 104.3
C4-C3-C16: 117.6
O8-C3-C16: 102.3
C3-C4-F5: 109.9
C3-C4-F6: 113.1
C3-C4-F7: 110.4
F5-C4-F6: 106.9
F5-C4-F7: 107.8
F6-C4-F7: 108.6
C3-O8-C9: 110.8

CCC1(C(F)F)CCCCC1:

bond: length (Å)
C1-C2: 1.525
C2-C3: 1.540
C3-C4: 1.519
C4-F5: 1.363
C4-F6: 1.363
C3-C7: 1.537
C7-C8: 1.527
C8-C9: 1.525
C9-C10: 1.525
C10-C11: 1.525
C11-C3: 1.536
C1-H12: 1.089
C1-H13: 1.089
C1-H14: 1.089
C2-H15: 1.089
C2-H16: 1.091
C4-H17: 1.090
C7-H18: 1.091
C7-H19: 1.092
C8-H20: 1.092
C8-H21: 1.091
C9-H22: 1.094
C9-H23: 1.091
C10-H24: 1.091
C10-H25: 1.093
C11-H26: 1.092
C11-H27: 1.092

angle: value (degrees)
C1-C2-C3: 116.3
C2-C3-C4: 108.4
C2-C3-C7: 109.8
C2-C3-C11: 112.5
C4-C3-C7: 109.3
C4-C3-C11: 107.5
C7-C3-C11: 109.3
C3-C4-F5: 111.3
C3-C4-F6: 111.1
F5-C4-F6: 106.3
C3-C7-C8: 112.6
C7-C8-C9: 111.3
C8-C9-C10: 111.1
C9-C10-C11: 110.7